Enthalpies of homolysis, computed (gas phase, 298.15 K, machine-learned potential, ±3 kJ/mol)

**Cc1ccc(S(=O)(=O)NC(=O)O)cc1O**

bond: radicals formed, enthalpy of homolysis (kJ/mol)
C-C: methyl radical ([CH3]) + O=C(O)NS(=O)(=O)c1cc[c]c(O)c1, 445
C-S: Cc1cc[c]cc1O + O=C(O)N[S](=O)=O, 377
N-S: Cc1ccc([S](=O)=O)cc1O + [NH]C(=O)O, 328
C-N: Cc1ccc(S([NH])(=O)=O)cc1O + O=[C]O, 411
C-O: Cc1ccc(S(=O)(=O)N[C]=O)cc1O + hydroxyl radical ([OH]), 455
C-O: Cc1[c]cc(S(=O)(=O)NC(=O)O)cc1 + hydroxyl radical ([OH]), 473
C-H: [CH2]c1ccc(S(=O)(=O)NC(=O)O)cc1O + hydrogen atom ([H]), 378
C-H: Cc1[c]cc(S(=O)(=O)NC(=O)O)cc1O + hydrogen atom ([H]), 474
C-H: Cc1c[c]c(S(=O)(=O)NC(=O)O)cc1O + hydrogen atom ([H]), 484
N-H: Cc1ccc(S(=O)(=O)[N]C(=O)O)cc1O + hydrogen atom ([H]), 468
O-H: Cc1ccc(S(=O)(=O)NC([O])=O)cc1O + hydrogen atom ([H]), 466
C-H: Cc1ccc(S(=O)(=O)NC(=O)O)[c]c1O + hydrogen atom ([H]), 484
O-H: Cc1ccc(S(=O)(=O)NC(=O)O)cc1[O] + hydrogen atom ([H]), 371

**Cc1ccc(S(C)(=O)=O)c(C(N)=O)c1OC(F)(F)F**

C-C: methyl radical ([CH3]) + CS(=O)(=O)c1cc[c]c(OC(F)(F)F)c1C(N)=O, 440
C-S: Cc1cc[c]c(C(N)=O)c1OC(F)(F)F + C[S](=O)=O, 343
C-S: Cc1ccc([S](=O)=O)c(C(N)=O)c1OC(F)(F)F + methyl radical ([CH3]), 305
C-C: Cc1ccc(S(C)(=O)=O)[c]c1OC(F)(F)F + N[C]=O, 414
C-N: Cc1ccc(S(C)(=O)=O)c([C]=O)c1OC(F)(F)F + amino radical ([NH2]), 420
C-O: Cc1[c]c(C(N)=O)c(S(C)(=O)=O)cc1 + [O]C(F)(F)F, 450
C-O: Cc1ccc(S(C)(=O)=O)c(C(N)=O)c1[O] + F[C](F)F, 330
C-F: Cc1ccc(S(C)(=O)=O)c(C(N)=O)c1O[C](F)F + fluorine atom ([F]), 528
C-H: [CH2]c1ccc(S(C)(=O)=O)c(C(N)=O)c1OC(F)(F)F + hydrogen atom ([H]), 379
C-H: Cc1[c]cc(S(C)(=O)=O)c(C(N)=O)c1OC(F)(F)F + hydrogen atom ([H]), 474
C-H: Cc1c[c]c(S(C)(=O)=O)c(C(N)=O)c1OC(F)(F)F + hydrogen atom ([H]), 483
C-H: [CH2]S(=O)(=O)c1ccc(C)c(OC(F)(F)F)c1C(N)=O + hydrogen atom ([H]), 436
N-H: Cc1ccc(S(C)(=O)=O)c(C([NH])=O)c1OC(F)(F)F + hydrogen atom ([H]), 474

**Cc1ccc(SCc2ccccc2)c(C=CS(C)(=O)=O)c1**

C-C: methyl radical ([CH3]) + CS(=O)(=O)C=Cc1c[c]ccc1SCc1ccccc1, 435
C-S: Cc1cc[c]c(C=CS(C)(=O)=O)c1 + [S]Cc1ccccc1, 382
C-S: Cc1ccc([S])c(C=CS(C)(=O)=O)c1 + benzyl radical ([CH2]c1ccccc1), 248
C-C: [CH2]Sc1ccc(C)cc1C=CS(C)(=O)=O + phenyl radical ([c]1ccccc1), 421
C-C: Cc1c[c]c(SCc2ccccc2)cc1 + [CH]=CS(C)(=O)=O, 505
C-S: [CH]=Cc1cc(C)ccc1SCc1ccccc1 + C[S](=O)=O, 350
C-S: Cc1ccc(SCc2ccccc2)c(C=C[S](=O)=O)c1 + methyl radical ([CH3]), 297
C-H: [CH2]c1ccc(SCc2ccccc2)c(C=CS(C)(=O)=O)c1 + hydrogen atom ([H]), 380
C-H: Cc1[c]cc(SCc2ccccc2)c(C=CS(C)(=O)=O)c1 + hydrogen atom ([H]), 471
C-H: Cc1c[c]c(SCc2ccccc2)c(C=CS(C)(=O)=O)c1 + hydrogen atom ([H]), 473
C-H: Cc1ccc(S[CH]c2ccccc2)c(C=CS(C)(=O)=O)c1 + hydrogen atom ([H]), 363
C-H: Cc1ccc(SCc2[c]cccc2)c(C=CS(C)(=O)=O)c1 + hydrogen atom ([H]), 473
C-H: Cc1ccc(SCc2c[c]ccc2)c(C=CS(C)(=O)=O)c1 + hydrogen atom ([H]), 470
C-H: Cc1ccc(SCc2cc[c]cc2)c(C=CS(C)(=O)=O)c1 + hydrogen atom ([H]), 474
C-H: Cc1ccc(SCc2ccccc2)c([C]=CS(C)(=O)=O)c1 + hydrogen atom ([H]), 431
C-H: Cc1ccc(SCc2ccccc2)c(C=[C]S(C)(=O)=O)c1 + hydrogen atom ([H]), 464
C-H: [CH2]S(=O)(=O)C=Cc1cc(C)ccc1SCc1ccccc1 + hydrogen atom ([H]), 434
C-H: Cc1[c]c(C=CS(C)(=O)=O)c(SCc2ccccc2)cc1 + hydrogen atom ([H]), 467

**Cc1ccc2[nH]ccc2c1C(=O)Nc1cccc2c1CCCN2**

C-C: methyl radical ([CH3]) + O=C(Nc1cccc2c1CCCN2)c1[c]ccc2[nH]ccc12, 419
C-C: Cc1[c]c2cc[nH]c2cc1 + O=[C]Nc1cccc2c1CCCN2, 423
C-N: Cc1ccc2[nH]ccc2c1[C]=O + [NH]c1cccc2c1CCCN2, 334
C-N: Cc1ccc2[nH]ccc2c1C([NH])=O + [c]1cccc2c1CCCN2, 458
C-H: [CH2]c1ccc2[nH]ccc2c1C(=O)Nc1cccc2c1CCCN2 + hydrogen atom ([H]), 376
C-H: Cc1[c]cc2[nH]ccc2c1C(=O)Nc1cccc2c1CCCN2 + hydrogen atom ([H]), 472
C-H: Cc1c[c]c2[nH]ccc2c1C(=O)Nc1cccc2c1CCCN2 + hydrogen atom ([H]), 474
N-H: Cc1ccc2c(c1C(=O)Nc1cccc3c1CCCN3)C=C[N]2 + hydrogen atom ([H]), 387
C-H: Cc1ccc2[nH][c]cc2c1C(=O)Nc1cccc2c1CCCN2 + hydrogen atom ([H]), 499
C-H: Cc1ccc2[nH]c[c]c2c1C(=O)Nc1cccc2c1CCCN2 + hydrogen atom ([H]), 498
N-H: Cc1ccc2[nH]ccc2c1C(=O)[N]c1cccc2c1CCCN2 + hydrogen atom ([H]), 396
C-H: Cc1ccc2[nH]ccc2c1C(=O)Nc1[c]ccc2c1CCCN2 + hydrogen atom ([H]), 476
C-H: Cc1ccc2[nH]ccc2c1C(=O)Nc1c[c]cc2c1CCCN2 + hydrogen atom ([H]), 471
C-H: Cc1ccc2[nH]ccc2c1C(=O)Nc1cc[c]c2c1CCCN2 + hydrogen atom ([H]), 475
C-H: Cc1ccc2[nH]ccc2c1C(=O)Nc1cccc2c1[CH]CCN2 + hydrogen atom ([H]), 355
C-H: Cc1ccc2[nH]ccc2c1C(=O)Nc1cccc2c1C[CH]CN2 + hydrogen atom ([H]), 418
C-H: Cc1ccc2[nH]ccc2c1C(=O)Nc1cccc2c1CC[CH]N2 + hydrogen atom ([H]), 376
N-H: Cc1ccc2[nH]ccc2c1C(=O)Nc1cccc2c1CCC[N]2 + hydrogen atom ([H]), 363